# Geometry (calculated, isolated molecules, Å, at the energy minimum)

## O=[N+]([O-])[C@@H]1CCC[C@@H](Cl)N1, C5H9ClN2O2

Rotational constants (GHz): 2.034, 0.792, 0.656

19
O=[N+]([O-])[C@@H]1CCC[C@@H](Cl)N1 C5H9ClN2O2
H -1.8357 -0.9256 -1.1384
C -0.7823 -0.7196 -0.9706
C 1.3082 0.4420 0.6642
H 0.8558 0.7606 1.6040
H 0.8608 2.1251 -0.3943
N 0.7404 1.1259 -0.4818
H -0.8827 1.3060 -1.7347
C -0.5863 0.7786 -0.8305
N -1.6348 1.3034 0.2021
O -1.2338 2.0030 1.1174
H -0.3341 -2.5233 0.1183
H 1.6076 -1.5417 1.3836
Cl 3.0196 0.9406 0.7894
H -0.2268 -1.0283 -1.8565
H -0.8534 -1.1910 1.1311
H 1.8188 -1.3499 -0.3585
O -2.7981 0.9985 0.0035
C 1.2059 -1.0577 0.4955
C -0.2492 -1.4465 0.2560

## O=[N+]([O-])[C@@H]1CCC[C@H](Cl)N1, C5H9ClN2O2

Rotational constants (GHz): 1.488, 1.183, 0.903

19
O=[N+]([O-])[C@@H]1CCC[C@H](Cl)N1 C5H9ClN2O2
C 0.7052 0.5642 -1.4636
H 2.5166 0.6649 -0.2775
N 0.8928 0.5763 0.9606
H 0.6722 1.6557 -1.5136
O 0.1769 -1.6048 2.5041
H -0.6766 -1.0820 -1.3620
C -0.7055 0.0072 -1.3432
N -0.5712 -1.2849 1.5951
C -1.3406 0.4861 -0.0448
H -1.4688 1.5698 -0.0746
H -1.3096 0.3327 -2.1890
H -2.3173 0.0362 0.1087
H -0.8396 0.7071 2.0453
H 1.2033 0.1977 -2.3579
C 1.5373 0.2007 -0.2507
H 1.4524 0.3809 1.7782
O -1.3922 -2.0099 1.0639
C -0.4673 0.1998 1.1572
Cl 1.9322 -1.5977 -0.3360

## O=[N+]([O-])[C@@H]1CCC[C@@H](O)N1, C5H10N2O3

Rotational constants (GHz): 2.175, 1.108, 0.883

20
O=[N+]([O-])[C@@H]1CCC[C@@H](O)N1 C5H10N2O3
H -0.3862 -0.1111 2.9985
H -1.7264 1.0541 0.9634
C 0.8466 -1.0339 0.8824
H 1.6971 1.3160 -0.2740
C 1.0249 0.7129 -0.8853
C 1.2200 -0.7634 -0.5693
O -1.0367 0.7754 -2.7988
N -0.7738 0.7794 0.7637
C -0.3875 1.1505 -0.5452
H 0.5961 -1.3685 -1.2330
H -1.2759 -1.2771 0.6304
C -0.5843 -0.6153 1.1572
N -1.3442 0.5720 -1.6367
H 0.9511 -2.0877 1.1350
H 1.2236 0.9336 -1.9301
O -0.9348 -0.7328 2.5110
H 1.5034 -0.4624 1.5449
H 2.2525 -1.0516 -0.7614
O -2.3478 -0.0118 -1.2643
H -0.5175 2.2216 -0.6882

## O=[N+]([O-])[C@@H]1CCC[C@H](O)N1, C5H10N2O3

Rotational constants (GHz): 2.117, 1.209, 0.991

20
O=[N+]([O-])[C@@H]1CCC[C@H](O)N1 C5H10N2O3
H 1.4476 0.3460 -1.8669
C -1.2524 -0.3272 0.9227
O 1.8278 0.3257 1.5616
H -0.0393 -1.9624 1.2468
H -2.2155 1.3975 0.1544
H -2.1411 -0.9028 1.1780
H -2.1526 0.0481 -0.9818
O 3.1477 -0.3587 -0.0074
N -0.2378 -1.2861 0.5269
C 0.8701 -0.9446 -0.2650
H 1.3687 -1.8357 -0.6374
H -0.5829 1.8296 -1.7070
C 0.5256 0.0116 -1.3956
O -0.9303 0.3828 2.1000
H 0.0156 0.5699 2.0727
C -1.5808 0.6049 -0.2357
C -0.3238 1.1656 -0.8837
N 2.0520 -0.2643 0.5123
H -0.0391 -0.5609 -2.1328
H 0.2404 1.7610 -0.1621

## O=[N+]([O-])[C@@H]1CCC[C@@H](S)N1, C5H10N2O2S

Rotational constants (GHz): 1.973, 0.813, 0.665

20
O=[N+]([O-])[C@@H]1CCC[C@@H](S)N1 C5H10N2O2S
O 0.1303 -2.6945 0.1403
C -0.0912 0.5338 1.4572
H -1.8692 1.5995 0.8733
H 1.7088 -0.6708 1.5410
H -0.4309 0.2501 2.4492
N 1.2163 -0.2998 -0.4239
C 0.8279 -0.5446 0.9141
H 1.5083 1.3332 -2.6791
H -0.4775 -0.9618 -1.5232
C -0.7394 1.0750 -0.8952
H 0.5104 1.4390 1.5465
H -0.1449 1.9920 -0.8846
S 0.8428 0.2220 -3.0191
C -1.2567 0.7758 0.5082
N 0.1158 -1.9261 1.0876
H -1.5593 1.2162 -1.5972
H 1.8501 -1.0045 -0.7735
O -0.3793 -2.1602 2.1769
H -1.8999 -0.1088 0.4823
C 0.1378 -0.0656 -1.3811

## O[C@@H]1CCC[C@@H](Cl)N1, C5H10ClNO

Rotational constants (GHz): 2.500, 1.357, 1.079

18
O[C@@H]1CCC[C@@H](Cl)N1 C5H10ClNO
H 1.4772 -0.1493 1.8348
H -0.1462 -1.7910 0.9089
H 1.4245 -2.0506 0.1692
H -0.4510 -2.0316 -1.5270
O 0.3719 2.2559 1.3195
C -0.0482 0.9905 0.8791
C 0.5977 -1.3453 0.2464
H -0.8051 0.6745 1.6025
H -1.3330 1.8572 -0.4366
H -1.4934 0.1868 -2.0503
H 1.0243 2.5717 0.6871
N -0.6213 1.1383 -0.4543
Cl -2.5767 -0.7572 -0.1946
C -1.0929 -0.0444 -1.0697
C 1.0795 -0.0215 0.8292
H 1.8745 0.3939 0.2024
C -0.0228 -1.1160 -1.1248
H 0.7408 -0.7619 -1.8218